Reaction enthalpies from bond strengths (computed, isolated molecules, 298.15 K, bond dissociation enthalpies in kJ/mol, ±2 kJ/mol)

CC1CCCC(O)CC1 + water (O) -> methanol (CO) + OC1CCCCCC1
Broken: C-C in CC1CCCC(O)CC1 360.3, O-H in water (O) 496.4
Formed: C-O in methanol (CO) 384.1, C-H in OC1CCCCCC1 402.3
ΔH = 856.7 - 786.4 = 70.3 kJ/mol